# Conformers (computed, gas phase, atoms numbered as in the SMILES, hydrogens last, from a machine-learned potential, ±0.004 eV)

## COCC[C@@H](S)CC(F)(F)F

conformer: shape | energy above the lowest (eV)
1: C1-O2-C3-C4 -177°; O2-C3-C4-C5 -55°; C3-C4-C5-S6 -50°; C4-C5-S6-H20 73°; C4-C5-C7-C8 66° | 0.000
2: C1-O2-C3-C4 -178°; O2-C3-C4-C5 60°; C3-C4-C5-S6 65°; C4-C5-S6-H20 64°; C4-C5-C7-C8 -52° | 0.004
3: C1-O2-C3-C4 -178°; O2-C3-C4-C5 58°; C3-C4-C5-S6 65°; C4-C5-S6-H20 -170°; C4-C5-C7-C8 71° | 0.005
4: C1-O2-C3-C4 178°; O2-C3-C4-C5 -67°; C3-C4-C5-S6 -59°; C4-C5-S6-H20 -170°; C4-C5-C7-C8 154° | 0.011
5: C1-O2-C3-C4 179°; O2-C3-C4-C5 -67°; C3-C4-C5-S6 82°; C4-C5-S6-H20 -45°; C4-C5-C7-C8 77° | 0.029

## CS(=O)(=O)C[C@@H](CCCl)Cc1ccccc1

1: C1-S2-C5-C6 63°; S2-C5-C6-C7 108°; C5-C6-C7-C8 -76°; C6-C7-C8-Cl9 -70°; C5-C6-C10-C11 64° | 0.000
2: C1-S2-C5-C6 -178°; S2-C5-C6-C7 -60°; C5-C6-C7-C8 -49°; C6-C7-C8-Cl9 -55°; C5-C6-C10-C11 167° | 0.000
3: C1-S2-C5-C6 -172°; S2-C5-C6-C7 160°; C5-C6-C7-C8 -171°; C6-C7-C8-Cl9 178°; C5-C6-C10-C11 -59° | 0.010
4: C1-S2-C5-C6 164°; S2-C5-C6-C7 65°; C5-C6-C7-C8 41°; C6-C7-C8-Cl9 62°; C5-C6-C10-C11 62° | 0.019
5: C1-S2-C5-C6 -159°; S2-C5-C6-C7 177°; C5-C6-C7-C8 -52°; C6-C7-C8-Cl9 -54°; C5-C6-C10-C11 178° | 0.049

## CS(=O)(=O)C[C@@H](N)CCC#N

1: C1-S2-C5-C6 66°; S2-C5-C6-N7 73°; C5-C6-N7-H18 -166°; C5-C6-C8-C9 -178°; C6-C8-C9-C10 -56°; hydrogen bond N7-H···O3 2.13 Å | 0.000
2: C1-S2-C5-C6 90°; S2-C5-C6-N7 -48°; C5-C6-N7-H18 -156°; C5-C6-C8-C9 180°; C6-C8-C9-C10 -54° | 0.011
3: C1-S2-C5-C6 -163°; S2-C5-C6-N7 171°; C5-C6-N7-H18 73°; C5-C6-C8-C9 -47°; C6-C8-C9-C10 -54° | 0.033
4: C1-S2-C5-C6 73°; S2-C5-C6-N7 70°; C5-C6-N7-H18 62°; C5-C6-C8-C9 176°; C6-C8-C9-C10 -180°; hydrogen bond N7-H···O3 2.19 Å | 0.035
5: C1-S2-C5-C6 -90°; S2-C5-C6-N7 -67°; C5-C6-N7-H18 51°; C5-C6-C8-C9 168°; C6-C8-C9-C10 -66°; hydrogen bond N7-H···O4 2.20 Å | 0.038